**Electron affinities of radicals (computed, gas phase, 298.15 K, from a machine-learned potential, ±2 kJ/mol)**

radical,anion,electron affinity (kJ/mol)
COC(=O)CNC(=O)[C](N)CO,COC(=O)CNC(=O)[C-](N)CO,131.9
COC(=O)[CH]NC(=O)C(N)CO,COC(=O)[CH-]NC(=O)C(N)CO,193.8
COc1cscc1C([NH])=O,COc1cscc1C([NH-])=O,292.5
COC(=O)C[N]C(=O)C(N)CO,COC(=O)C[N-]C(=O)C(N)CO,331.6
[C]#Cc1cc(C=O)cc(Cc2ccccc2)c1,[C-]#Cc1cc(C=O)cc(Cc2ccccc2)c1,340.3